Dissociation curves, computed (gas phase, molecules kept rigid in the shapes that they have in contact, zero with the same shapes far apart, ±0.004 eV)

SC1=CCC1 and c1ccsc1, S···S

| distance (Å) | interaction energy (eV) |
| --- | --- |
| 3.61 | -0.112 |
| 3.81 | -0.184 |
| 4.01 | -0.201 |
| 4.21 | -0.191 |
| 4.41 | -0.171 |
| 4.71 | -0.136 |
| 5.01 | -0.104 |
| 5.51 | -0.065 |
| 6.01 | -0.041 |
| 7.01 | -0.017 |
| 8.01 | -0.008 |
| 10.01 | -0.002 |

CS(C)(=O)=O and [H][H], S···H

| distance (Å) | interaction energy (eV) |
| --- | --- |
| 2.92 | -0.023 |
| 3.12 | -0.047 |
| 3.32 | -0.053 |
| 3.52 | -0.050 |
| 3.72 | -0.044 |
| 4.02 | -0.033 |
| 4.32 | -0.024 |
| 4.82 | -0.014 |
| 5.32 | -0.008 |
| 6.32 | -0.003 |
| 7.32 | -0.001 |
| 9.32 | 0.000 |

CF and CF, C···F

| distance (Å) | interaction energy (eV) |
| --- | --- |
| 2.87 | -0.027 |
| 3.07 | -0.090 |
| 3.27 | -0.103 |
| 3.47 | -0.096 |
| 3.67 | -0.083 |
| 3.97 | -0.064 |
| 4.27 | -0.048 |
| 4.77 | -0.031 |
| 5.27 | -0.021 |
| 6.27 | -0.011 |
| 7.27 | -0.006 |
| 9.27 | -0.003 |

C and CS(C)(=O)=O, C···S

| distance (Å) | interaction energy (eV) |
| --- | --- |
| 3.75 | -0.026 |
| 3.95 | -0.066 |
| 4.15 | -0.075 |
| 4.35 | -0.071 |
| 4.55 | -0.061 |
| 4.85 | -0.045 |
| 5.15 | -0.032 |
| 5.65 | -0.018 |
| 6.15 | -0.010 |
| 7.15 | -0.004 |
| 8.15 | -0.002 |
| 10.15 | -0.001 |

[Cl-] and OC=O, Cl···H

| distance (Å) | interaction energy (eV) |
| --- | --- |
| 1.52 | -0.948 |
| 1.72 | -1.369 |
| 1.92 | -1.463 |
| 2.12 | -1.410 |
| 2.32 | -1.300 |
| 2.62 | -1.111 |
| 2.92 | -0.937 |
| 3.42 | -0.710 |
| 3.92 | -0.553 |
| 4.92 | -0.363 |
| 5.92 | -0.253 |
| 7.92 | -0.146 |

OO and CC(C)(C)C, H···C

| distance (Å) | interaction energy (eV) |
| --- | --- |
| 2.17 | -0.040 |
| 2.37 | -0.093 |
| 2.57 | -0.105 |
| 2.77 | -0.098 |
| 2.97 | -0.085 |
| 3.27 | -0.064 |
| 3.57 | -0.046 |
| 4.07 | -0.026 |
| 4.57 | -0.015 |
| 5.57 | -0.005 |
| 6.57 | -0.002 |
| 8.57 | 0.000 |